Computed conformers (isolated molecules, atoms numbered as in the SMILES, hydrogens last, ±0.4 kJ/mol)

O=[N+]([O-])[C@@H](CO)OP(=O)(O)O:

conformer: shape | ΔE (kJ/mol)
1: O1-N2-C4-C5 71°; N2-C4-C5-O6 52°; C4-C5-O6-H15 84°; N2-C4-O7-P8 -88°; C4-O7-P8-O9 -43°; hydrogen bond O6-H···O9 1.87 Å; hydrogen bond O10-H···O3 1.82 Å | 0.00
2: O1-N2-C4-C5 81°; N2-C4-C5-O6 -173°; C4-C5-O6-H15 -81°; N2-C4-O7-P8 -97°; C4-O7-P8-O9 -57°; hydrogen bond O6-H···O9 1.88 Å; hydrogen bond O11-H···O3 1.83 Å | 1.05
3: O1-N2-C4-C5 58°; N2-C4-C5-O6 62°; C4-C5-O6-H15 60°; N2-C4-O7-P8 76°; C4-O7-P8-O9 18°; hydrogen bond O11-H···O3 2.03 Å | 5.65
4: O1-N2-C4-C5 -94°; N2-C4-C5-O6 -178°; C4-C5-O6-H15 -83°; N2-C4-O7-P8 -92°; C4-O7-P8-O9 -41°; hydrogen bond O6-H···O9 1.90 Å; hydrogen bond O11-H···O1 1.85 Å | 6.08
5: O1-N2-C4-C5 56°; N2-C4-C5-O6 58°; C4-C5-O6-H15 -161°; N2-C4-O7-P8 76°; C4-O7-P8-O9 17°; hydrogen bond O11-H···O3 2.05 Å | 14.95

C=C(C)C[C@@](O)(C#N)SC:

1: C1-C2-C4-C5 117°; C2-C4-C5-O6 -38°; C4-C5-O6-H18 -45°; C4-C5-S9-C10 -175° | 0.00
2: C1-C2-C4-C5 -117°; C2-C4-C5-O6 172°; C4-C5-O6-H18 -67°; C4-C5-S9-C10 -179° | 1.66
3: C1-C2-C4-C5 -125°; C2-C4-C5-O6 170°; C4-C5-O6-H18 -179°; C4-C5-S9-C10 55° | 2.78
4: C1-C2-C4-C5 84°; C2-C4-C5-O6 -175°; C4-C5-O6-H18 -71°; C4-C5-S9-C10 -175° | 4.13
5: C1-C2-C4-C5 5°; C2-C4-C5-O6 -59°; C4-C5-O6-H18 -63°; C4-C5-S9-C10 -174° | 6.40

CO[C@@](C)(O)C[C@@H]1CO1:

1: C1-O2-C3-C4 -59°; O2-C3-O5-H16 73°; O2-C3-C6-C7 -65°; C3-C6-C7-C8 38°; hydrogen bond O5-H···O9 1.87 Å | 0.00
2: C1-O2-C3-C4 -52°; O2-C3-O5-H16 58°; O2-C3-C6-C7 63°; C3-C6-C7-C8 152° | 4.86
3: C1-O2-C3-C4 180°; O2-C3-O5-H16 -66°; O2-C3-C6-C7 55°; C3-C6-C7-C8 153° | 5.86
4: C1-O2-C3-C4 -57°; O2-C3-O5-H16 84°; O2-C3-C6-C7 -161°; C3-C6-C7-C8 146°; hydrogen bond O5-H···O9 2.26 Å | 6.83
5: C1-O2-C3-C4 178°; O2-C3-O5-H16 -62°; O2-C3-C6-C7 175°; C3-C6-C7-C8 -99° | 9.11

CO[C@@](O)(CC(C)(C)C)c1ccc(F)cc1:

1: C1-O2-C3-O4 59°; O2-C3-O4-H20 67°; O2-C3-C5-C6 176°; C3-C5-C6-C7 52°; O2-C3-C10-C11 132° | 0.00
2: C1-O2-C3-O4 55°; O2-C3-O4-H20 68°; O2-C3-C5-C6 -47°; C3-C5-C6-C7 80°; O2-C3-C10-C11 140° | 1.52
3: C1-O2-C3-O4 -58°; O2-C3-O4-H20 -64°; O2-C3-C5-C6 67°; C3-C5-C6-C7 -50°; O2-C3-C10-C11 -15° | 4.33

CC(=O)C[C@@H](Br)C[S@@](C)=O:

1: C1-C2-C4-C5 162°; C2-C4-C5-Br6 155°; C4-C5-C7-S8 58°; C5-C7-S8-C9 179° | 0.00
2: C1-C2-C4-C5 -160°; C2-C4-C5-Br6 73°; C4-C5-C7-S8 72°; C5-C7-S8-C9 180° | 4.88
3: C1-C2-C4-C5 162°; C2-C4-C5-Br6 173°; C4-C5-C7-S8 -39°; C5-C7-S8-C9 -60° | 5.95
4: C1-C2-C4-C5 -162°; C2-C4-C5-Br6 -76°; C4-C5-C7-S8 60°; C5-C7-S8-C9 -178° | 6.34
5: C1-C2-C4-C5 119°; C2-C4-C5-Br6 -61°; C4-C5-C7-S8 168°; C5-C7-S8-C9 -168° | 7.28

CC(=O)C[C@@H](Br)C[S@](C)=O:

1: C1-C2-C4-C5 158°; C2-C4-C5-Br6 178°; C4-C5-C7-S8 -52°; C5-C7-S8-C9 -179° | 0.00
2: C1-C2-C4-C5 158°; C2-C4-C5-Br6 147°; C4-C5-C7-S8 60°; C5-C7-S8-C9 62° | 1.77
3: C1-C2-C4-C5 121°; C2-C4-C5-Br6 -61°; C4-C5-C7-S8 63°; C5-C7-S8-C9 172° | 8.15
4: C1-C2-C4-C5 -154°; C2-C4-C5-Br6 73°; C4-C5-C7-S8 -56°; C5-C7-S8-C9 -177° | 10.43